**Computed conformers of CCCCc1cccc(S)c1 (gas phase, atoms numbered as in the SMILES, hydrogens last, machine-learned potential, ±0.1 kcal/mol)**

conformer: shape | energy above the lowest (kcal/mol)
- 1: C1-C2-C3-C4 180°; C2-C3-C4-C5 -64°; C3-C4-C5-C6 106°; C8-C9-S10-H24 2° | 0.00
- 2: C1-C2-C3-C4 180°; C2-C3-C4-C5 179°; C3-C4-C5-C6 88°; C8-C9-S10-H24 0° | 0.00
- 3: C1-C2-C3-C4 180°; C2-C3-C4-C5 -180°; C3-C4-C5-C6 87°; C8-C9-S10-H24 -179° | 0.03